Calculated vibrations (gas phase, harmonic)

NCCC(=O)/C=C/CC(N)=O, C7H12N2O2

Harmonic vibrations (cm^-1): 26, 36, 48, 73, 142, 146, 151, 167, 250, 269, 299, 319, 396, 447, 502, 537, 544, 613, 646, 687, 770, 803, 876, 887, 912, 950, 965, 1016, 1066, 1079, 1121, 1126, 1165, 1199, 1233, 1244, 1269, 1311, 1323, 1356, 1405, 1421, 1433, 1451, 1461, 1508, 1629, 1657, 1697, 1731, 1770, 3010, 3032, 3040, 3085, 3090, 3097, 3166, 3192, 3509, 3594, 3612, 3755
Zero-point energy: 504.3 kJ/mol
Entropy at 298.15 K (vibrations below 60 cm^-1 counted as 60): 472.0 J/(mol K)
Rotational constants (GHz): 2.914, 0.383, 0.355

NCCC(=O)/C=C\CC1CC1, C9H15NO

Harmonic vibrations (cm^-1): 24, 43, 56, 75, 139, 156, 198, 261, 289, 314, 341, 361, 408, 437, 511, 585, 698, 735, 787, 818, 839, 848, 877, 901, 919, 941, 966, 988, 1024, 1038, 1057, 1064, 1082, 1091, 1124, 1138, 1163, 1204, 1206, 1226, 1228, 1260, 1296, 1319, 1353, 1390, 1419, 1431, 1446, 1458, 1473, 1486, 1507, 1518, 1655, 1675, 1742, 3005, 3028, 3036, 3075, 3086, 3125, 3138, 3144, 3148, 3155, 3166, 3230, 3245, 3509, 3594
Zero-point energy: 599.7 kJ/mol
Entropy at 298.15 K (vibrations below 60 cm^-1 counted as 60): 458.3 J/(mol K)
Rotational constants (GHz): 2.225, 0.510, 0.461

NCCC(=O)/C=C\CC=O, C7H11NO2

Harmonic vibrations (cm^-1): 19, 61, 65, 102, 150, 165, 211, 249, 299, 314, 333, 415, 516, 557, 654, 681, 737, 778, 835, 876, 908, 934, 957, 1001, 1058, 1062, 1077, 1098, 1124, 1206, 1223, 1230, 1244, 1327, 1354, 1392, 1407, 1421, 1431, 1446, 1460, 1508, 1654, 1672, 1739, 1784, 2939, 3006, 3028, 3041, 3065, 3075, 3087, 3167, 3185, 3511, 3596
Zero-point energy: 457.1 kJ/mol
Entropy at 298.15 K (vibrations below 60 cm^-1 counted as 60): 440.1 J/(mol K)
Rotational constants (GHz): 4.387, 0.493, 0.459